Computed geometry (isolated molecules, Å, at the energy minimum)

**O=C(CO)/C(=C\n1cnnn1)c1cc[nH]n1, C8H8N6O2**

Rotational constants (GHz): 0.801, 0.354, 0.258

24
O=C(CO)/C(=C\n1cnnn1)c1cc[nH]n1 C8H8N6O2
O 0.879 -2.154 0.624
C 0.007 -1.305 0.618
C -1.194 -1.481 1.521
O -1.023 -2.574 2.374
C 0.094 -0.070 -0.205
C 1.235 0.574 -0.514
N 2.567 0.309 -0.188
C 3.303 -0.749 0.231
N 4.553 -0.384 0.341
N 4.592 0.932 -0.023
N 3.432 1.356 -0.347
C -1.158 0.567 -0.649
C -1.467 1.944 -0.726
C -2.740 1.985 -1.244
N -3.113 0.701 -1.437
N -2.171 -0.183 -1.085
H -2.075 -1.601 0.887
H -1.329 -0.561 2.098
H -0.223 -3.026 2.077
H 1.175 1.499 -1.068
H 2.895 -1.723 0.413
H -0.859 2.777 -0.426
H -3.394 2.806 -1.473
H -3.985 0.362 -1.801

**O=C(CO)[C@]1(O)OCc2cncnc2[C@@H]1O, C9H10N2O5**

Rotational constants (GHz): 1.309, 0.335, 0.315

26
O=C(CO)[C@]1(O)OCc2cncnc2[C@@H]1O C9H10N2O5
O 2.643 1.761 1.028
C 1.505 1.396 1.238
C 0.869 1.550 2.587
O 1.775 2.069 3.520
C 0.704 0.818 0.064
O 1.227 1.301 -1.136
O -0.617 1.252 0.240
C -1.442 0.970 -0.883
C -1.366 -0.477 -1.270
C -2.334 -1.116 -2.037
N -2.262 -2.406 -2.359
C -1.202 -3.065 -1.888
N -0.216 -2.565 -1.148
C -0.303 -1.264 -0.856
C 0.785 -0.714 0.026
O 0.643 -1.222 1.341
H 0.007 2.211 2.462
H 0.491 0.576 2.899
H 2.595 2.244 3.044
H 2.081 1.701 -0.920
H -2.452 1.234 -0.578
H -1.149 1.604 -1.721
H -3.202 -0.576 -2.398
H -1.139 -4.117 -2.133
H 1.757 -0.984 -0.390
H 0.600 -2.180 1.268

**O=C(CO)[C@H]1OC[C@H](Cl)[C@@H](B(O)O)S1, C6H10BClO5S**

Rotational constants (GHz): 0.965, 0.302, 0.257

24
O=C(CO)[C@H]1OC[C@H](Cl)[C@@H](B(O)O)S1 C6H10BClO5S
O 1.809 -1.810 2.381
C 1.879 -1.255 1.308
C 2.894 -1.678 0.278
O 3.655 -2.755 0.742
C 0.919 -0.139 0.947
O 1.479 0.619 -0.090
C 0.699 1.757 -0.422
C -0.657 1.366 -0.985
Cl -1.492 2.896 -1.420
C -1.512 0.606 0.013
B -2.936 0.207 -0.562
O -2.976 -0.248 -1.843
O -4.000 0.325 0.274
S -0.649 -0.932 0.465
H 3.526 -0.819 0.043
H 2.354 -1.936 -0.639
H 3.324 -2.956 1.627
H 0.733 0.481 1.830
H 1.271 2.314 -1.158
H 0.551 2.384 0.465
H -0.548 0.796 -1.905
H -1.637 1.204 0.919
H -3.842 -0.481 -2.180
H -4.845 0.053 -0.086

**O=C(CO)[C@H]1OC[C@@H](Cl)[C@H](B(O)O)S1, C6H10BClO5S**

Rotational constants (GHz): 0.764, 0.391, 0.304

24
O=C(CO)[C@H]1OC[C@@H](Cl)[C@H](B(O)O)S1 C6H10BClO5S
O -0.465 0.546 3.093
C -0.061 -0.291 2.318
C 0.233 -1.697 2.769
O -0.042 -1.851 4.131
C 0.121 0.042 0.850
O 0.902 -0.951 0.252
C 1.230 -0.663 -1.096
C 0.021 -0.624 -2.015
Cl -0.705 -2.254 -2.131
C -1.003 0.413 -1.574
B -0.502 1.912 -1.803
O -0.850 2.931 -0.983
O 0.286 2.149 -2.886
S -1.557 0.138 0.136
H 1.281 -1.917 2.550
H -0.366 -2.379 2.158
H -0.368 -0.997 4.440
H 0.599 1.024 0.759
H 1.918 -1.441 -1.411
H 1.735 0.309 -1.155
H 0.366 -0.374 -3.016
H -1.907 0.280 -2.174
H -1.373 2.616 -0.236
H 0.508 3.079 -2.976

**O=C(CO)[C@H]1OC[C@@H](Cl)[C@@H](B(O)O)S1, C6H10BClO5S**

Rotational constants (GHz): 0.977, 0.328, 0.296

24
O=C(CO)[C@H]1OC[C@@H](Cl)[C@@H](B(O)O)S1 C6H10BClO5S
O 1.603 3.026 0.607
C 0.665 2.476 0.078
C 0.028 3.039 -1.165
O 0.688 4.198 -1.582
C 0.122 1.171 0.628
O -1.179 0.989 0.150
C -1.810 -0.158 0.682
C -1.161 -1.456 0.241
Cl -1.366 -1.660 -1.527
C 0.313 -1.555 0.635
B 0.949 -2.904 0.075
O 1.845 -2.973 -0.939
O 0.529 -4.044 0.682
S 1.279 -0.130 0.080
H -1.026 3.236 -0.953
H 0.054 2.263 -1.938
H 1.394 4.352 -0.942
H 0.138 1.202 1.722
H -1.785 -0.121 1.779
H -2.842 -0.118 0.346
H -1.695 -2.287 0.700
H 0.340 -1.589 1.729
H 2.015 -2.130 -1.365
H 0.901 -4.829 0.275

**O=C(CO)N[C@H]1CCCC[C@H]1C(=O)c1ncccn1, C13H17N3O3**

Rotational constants (GHz): 0.523, 0.241, 0.191

36
O=C(CO)N[C@H]1CCCC[C@H]1C(=O)c1ncccn1 C13H17N3O3
O -2.419 2.468 -1.233
C -2.370 1.341 -1.708
C -2.762 1.118 -3.162
O -3.067 2.343 -3.764
N -2.002 0.246 -1.018
C -1.543 0.309 0.356
C -2.124 -0.841 1.175
C -1.640 -0.786 2.620
C -0.117 -0.762 2.690
C 0.436 0.425 1.910
C -0.014 0.391 0.440
C 0.677 -0.736 -0.296
O 0.099 -1.660 -0.826
C 2.189 -0.666 -0.382
N 2.723 0.556 -0.433
C 4.049 0.610 -0.575
C 4.828 -0.534 -0.631
C 4.163 -1.749 -0.537
N 2.838 -1.830 -0.424
H -1.936 0.629 -3.686
H -3.624 0.446 -3.193
H -2.987 2.992 -3.049
H -1.855 -0.619 -1.513
H -1.927 1.250 0.751
H -3.212 -0.779 1.132
H -1.830 -1.791 0.725
H -2.032 0.115 3.101
H -2.034 -1.638 3.174
H 0.280 -1.695 2.278
H 0.214 -0.709 3.728
H 1.524 0.463 1.967
H 0.066 1.353 2.352
H 0.318 1.314 -0.042
H 4.487 1.597 -0.637
H 5.901 -0.483 -0.736
H 4.702 -2.687 -0.556